Electron affinities of radicals, computed (gas phase, 298.15 K, ±0.5 kcal/mol)

radical,anion,electron affinity (kcal/mol)
CC(C)C1=N[N]N=C1F,CC(C)c1n[n-]nc1F,78.0